# Reaction enthalpies from bond strengths, calculated (isolated molecules, 298.15 K, bond dissociation enthalpies in kJ/mol, from a machine-learned potential, ±3 kJ/mol)

CC(C)COC(=O)c1cccc(C2CC2)c1 + hydrogen sulfide, S → methanethiol, CS + CCCOC(=O)c1cccc(C2CC2)c1
Broken: C-C in CC(C)COC(=O)c1cccc(C2CC2)c1 373.2, S-H in hydrogen sulfide, S 380.5
Formed: C-S in methanethiol, CS 311.1, C-H in CCCOC(=O)c1cccc(C2CC2)c1 415.8
ΔH = 753.7 - 726.9 = 26.8 kJ/mol

CC(C)COC(=O)c1cccc(CN)c1 + ammonia, N → CC(C)N + COC(=O)c1cccc(CN)c1
Broken: C-C in CC(C)COC(=O)c1cccc(CN)c1 369.2, N-H in ammonia, N 448.6
Formed: C-N in CC(C)N 359.6, C-H in COC(=O)c1cccc(CN)c1 414.6
ΔH = 817.8 - 774.2 = 43.6 kJ/mol

CC(C)c1cccc(C(=O)OCBr)c1 + chlorine, ClCl → CC(C)c1cc(Cl)cc(C(=O)OCBr)c1 + hydrogen chloride, Cl
Broken: C-H in CC(C)c1cccc(C(=O)OCBr)c1 472.3, Cl-Cl in chlorine, ClCl 242.0
Formed: C-Cl in CC(C)c1cc(Cl)cc(C(=O)OCBr)c1 404.6, H-Cl in hydrogen chloride, Cl 431.1
ΔH = 714.3 - 835.7 = -121.4 kJ/mol